## Bonds broken and formed, calculated (isolated molecules, 298.15 K, bond dissociation enthalpies in kJ/mol, ±3 kJ/mol)

O=Cc1cccc2cc(C3CC3)[nH]c12 + hydrogen bromide, Br → Brc1cccc2cc(C3CC3)[nH]c12 + formaldehyde, C=O: ΔH 84.8 kJ/mol
  broken: C-C in O=Cc1cccc2cc(C3CC3)[nH]c12 441.2, Br-H in hydrogen bromide, Br 364.7
  formed: C-Br in Brc1cccc2cc(C3CC3)[nH]c12 352.6, C-H in formaldehyde, C=O 368.5